Electron affinities of radicals, computed (isolated molecules, 298.15 K, ±0.02 eV)

radical,anion,electron affinity (eV)
CN(C)C1CCN(C[NH])C(=O)C1,CN(C)C1CCN(C[NH-])C(=O)C1,1.391
CCN1CCC(CO)[CH]C1=O,CCN1CCC(CO)[CH-]C1=O,1.568
CN(C)C1[CH]C(=O)N(C2CC2)CC1,CN(C)C1[CH-]C(=O)N(C2CC2)CC1,1.669
CN(C)C1[CH]C(=O)N(CN)CC1,CN(C)C1[CH-]C(=O)N(CN)CC1,1.761
CCN1CCC(S)[CH]C1=O,CCN1CCC(S)[CH-]C1=O,1.840
CCN1CCC(O)[CH]C1=O,CCN1CCC(O)[CH-]C1=O,1.925
CN(C)C1[CH]C(=O)N(CO)CC1,CN(C)C1[CH-]C(=O)N(CO)CC1,1.930
CCN1CCC(F)[CH]C1=O,CCN1CCC(F)[CH-]C1=O,2.031
CCN1CCC(S(C)(=O)=O)[CH]C1=O,CCN1CCC(S(C)(=O)=O)[CH-]C1=O,2.082
CN(C)C1[CH]C(=O)N(C(F)(F)F)CC1,CN(C)C1[CH-]C(=O)N(C(F)(F)F)CC1,2.138
CCN1CC[C](S(C)(=O)=O)CC1=O,CCN1CC[C-](S(C)(=O)=O)CC1=O,2.198
CCN1CCC(C[O])CC1=O,CCN1CCC(C[O-])CC1=O,2.238
CCN1CCC([O])CC1=O,CCN1CCC([O-])CC1=O,2.414
CN(C)C1[CH]C(=O)N(C#N)CC1,CN(C)C1[CH-]C(=O)N(C#N)CC1,2.424
[CH2]S(=O)(=O)C1CCN(CC)C(=O)C1,[CH2-]S(=O)(=O)C1CCN(CC)C(=O)C1,2.489
CN(C)C1CCN(C[O])C(=O)C1,CN(C)C1CCN(C[O-])C(=O)C1,2.490
CCN1CCC([S])CC1=O,CCN1CCC([S-])CC1=O,2.491
CN(C)C1CCN(C([O])=O)C(=O)C1,CN(C)C1CCN(C(=O)[O-])C(=O)C1,3.566